Computed bonds broken and formed (gas phase, 298.15 K, bond dissociation enthalpies in kJ/mol, machine-learned potential, ±2 kJ/mol):

FC(F)(F)C=COCC1CC1 + methane (C) → COC=CC(F)(F)F + methylcyclopropane (CC1CC1); broken O-C in FC(F)(F)C=COCC1CC1 286, C-H in methane (C) 438; formed O-C in COC=CC(F)(F)F 288, C-H in methylcyclopropane (CC1CC1) 412; ΔH 724 - 700 = 24 kJ/mol

FC=COCBr + ammonia (N) → NF + C=COCBr; broken F-C in FC=COCBr 503, N-H in ammonia (N) 449; formed F-N in NF 292, C-H in C=COCBr 473; ΔH 952 - 765 = 187 kJ/mol